Computed conformers (isolated molecules, atoms numbered as in the SMILES, hydrogens last, machine-learned potential, ±0.4 kJ/mol):

CC(C)(CS(N)(=O)=O)c1cncc(CNc2ccnnc2)c1S:

conformer: shape | relative energy (kJ/mol)
1: C1-C2-C4-S5 80°; C2-C4-S5-N6 -166°; C4-S5-N6-H32 -121°; C1-C2-C9-C10 -1°; C12-C13-C14-N15 -110° | 0.00
2: C1-C2-C4-S5 72°; C2-C4-S5-N6 -177°; C4-S5-N6-H32 119°; C1-C2-C9-C10 3°; C12-C13-C14-N15 109° | 8.31
3: C1-C2-C4-S5 80°; C2-C4-S5-N6 -166°; C4-S5-N6-H32 -124°; C1-C2-C9-C10 0°; C12-C13-C14-N15 118° | 15.67
4: C1-C2-C4-S5 86°; C2-C4-S5-N6 -48°; C4-S5-N6-H32 -120°; C1-C2-C9-C10 -5°; C12-C13-C14-N15 112° | 18.61
5: C1-C2-C4-S5 -97°; C2-C4-S5-N6 56°; C4-S5-N6-H32 -124°; C1-C2-C9-C10 3°; C12-C13-C14-N15 103° | 22.94

C#CC[C@@](O)(C#N)CC(=O)O:

1: C2-C3-C4-O5 179°; C3-C4-O5-H15 -175°; C3-C4-C8-C9 175°; C4-C8-C9-O10 -21°; C8-C9-O11-H18 178°; hydrogen bond O5-H···O10 1.97 Å | 0.00
2: C2-C3-C4-O5 180°; C3-C4-O5-H15 -71°; C3-C4-C8-C9 65°; C4-C8-C9-O10 18°; C8-C9-O11-H18 -177°; hydrogen bond O5-H···O10 1.99 Å | 5.54
3: C2-C3-C4-O5 -54°; C3-C4-O5-H15 51°; C3-C4-C8-C9 -63°; C4-C8-C9-O10 14°; C8-C9-O11-H18 -179° | 9.95
4: C2-C3-C4-O5 -179°; C3-C4-O5-H15 -176°; C3-C4-C8-C9 -174°; C4-C8-C9-O10 145°; C8-C9-O11-H18 179° | 11.18
5: C2-C3-C4-O5 68°; C3-C4-O5-H15 -90°; C3-C4-C8-C9 78°; C4-C8-C9-O10 40°; C8-C9-O11-H18 -177°; hydrogen bond O5-H···O10 1.88 Å | 12.80

CC[C@@H]1C[C@@H]1/C=C/Cl:

1: C1-C2-C3-C4 151°; C4-C5-C6-C7 147° | 0.00
2: C1-C2-C3-C4 157°; C4-C5-C6-C7 20° | 2.41
3: C1-C2-C3-C4 -83°; C4-C5-C6-C7 25° | 3.50
4: C1-C2-C3-C4 -87°; C4-C5-C6-C7 -148° | 10.21
5: C1-C2-C3-C4 9°; C4-C5-C6-C7 -157° | 17.14

CC[C@@H]1C[C@@H]1/C=C\Cl:

1: C1-C2-C3-C4 152°; C4-C5-C6-C7 152° | 0.00
2: C1-C2-C3-C4 -88°; C4-C5-C6-C7 149° | 1.68
3: C1-C2-C3-C4 157°; C4-C5-C6-C7 73° | 8.64
4: C1-C2-C3-C4 -85°; C4-C5-C6-C7 74° | 8.97
5: C1-C2-C3-C4 5°; C4-C5-C6-C7 -163° | 13.72

CC[C@@H]1C[C@H]1/C=C/Cl:

1: C1-C2-C3-C4 153°; C4-C5-C6-C7 -21° | 0.00
2: C1-C2-C3-C4 -84°; C4-C5-C6-C7 -21° | 0.42
3: C1-C2-C3-C4 156°; C4-C5-C6-C7 96° | 0.60
4: C1-C2-C3-C4 -83°; C4-C5-C6-C7 95° | 1.26
5: C1-C2-C3-C4 155°; C4-C5-C6-C7 34° | 4.00

CC[C@@H]1C[C@H]1/C=C\Cl:

1: C1-C2-C3-C4 151°; C4-C5-C6-C7 -149° | 0.00
2: C1-C2-C3-C4 -84°; C4-C5-C6-C7 -146° | 0.85
3: C1-C2-C3-C4 154°; C4-C5-C6-C7 36° | 12.02
4: C1-C2-C3-C4 -84°; C4-C5-C6-C7 36° | 12.51